Computed effects of one substituent (gas phase, 298.15 K, ±2 kJ/mol)

**Deprotonation enthalpy**

substituent     molecule            product                 deprotonation enthalpy (kJ/mol)
hydroxymethyl   NC(CO)CCO           [NH-]C(CO)CCO           1539.9
cyano           N#CCC(N)CO          N#CCC([NH-])CO          1554.2
4-fluorophenyl  NC(CO)Cc1ccc(F)cc1  [NH-]C(CO)Cc1ccc(F)cc1  1569.0
acetoxy         CC(=O)OCC(N)CO      CC(=O)OCC([NH-])CO      1574.8
acetyl          CC(=O)CC(N)CO       CC(=O)CC([NH-])CO       1580.1
phenyl          NC(CO)Cc1ccccc1     [NH-]C(CO)Cc1ccccc1     1580.4
aminomethyl     NCCC(N)CO           [NH-]C(CO)CCN           1580.9
methylthio      CSCC(N)CO           CSCC([NH-])CO           1582.8
ethynyl         C#CCC(N)CO          C#CCC([NH-])CO          1584.1
vinyl           C=CCC(N)CO          C=CCC([NH-])CO          1584.8
ethyl           CCCC(N)CO           CCCC([NH-])CO           1594.2
cyclopropyl     NC(CO)CC1CC1        [NH-]C(CO)CC1CC1        1596.5

**Proton affinity**

substituent      molecule                               product                                    proton affinity (kJ/mol)
nitro            CC(C)(C)CC(=O)Nc1cccc([N+](=O)[O-])c1  CC(C)(C)CC(=[OH+])Nc1cccc([N+](=O)[O-])c1  874.3
fluoro           CC(C)(C)CC(=O)Nc1cccc(F)c1             CC(C)(C)CC(=[OH+])Nc1cccc(F)c1             892.5
chloro           CC(C)(C)CC(=O)Nc1cccc(Cl)c1            CC(C)(C)CC(=[OH+])Nc1cccc(Cl)c1            893.1
carboxy          CC(C)(C)CC(=O)Nc1cccc(C(=O)O)c1        CC(C)(C)CC(=[OH+])Nc1cccc(C(=O)O)c1        895.0
bromo            CC(C)(C)CC(=O)Nc1cccc(Br)c1            CC(C)(C)CC(=[OH+])Nc1cccc(Br)c1            897.9
methoxycarbonyl  COC(=O)c1cccc(NC(=O)CC(C)(C)C)c1       COC(=O)c1cccc(NC(=[OH+])CC(C)(C)C)c1       900.9
mercapto         CC(C)(C)CC(=O)Nc1cccc(S)c1             CC(C)(C)CC(=[OH+])Nc1cccc(S)c1             900.9
H                CC(C)(C)CC(=O)Nc1ccccc1                CC(C)(C)CC(=[OH+])Nc1ccccc1                905.6
methoxy          COc1cccc(NC(=O)CC(C)(C)C)c1            COc1cccc(NC(=[OH+])CC(C)(C)C)c1            909.8
cyclopropyl      CC(C)(C)CC(=O)Nc1cccc(C2CC2)c1         CC(C)(C)CC(=[OH+])Nc1cccc(C2CC2)c1         914.1
amino            CC(C)(C)CC(=O)Nc1cccc(N)c1             CC(C)(C)CC(=[OH+])Nc1cccc(N)c1             923.2
acetamido        CC(=O)Nc1cccc(NC(=O)CC(C)(C)C)c1       CC(=O)Nc1cccc(NC(=[OH+])CC(C)(C)C)c1       937.1